# Computed isomers of C2H4OS (gas phase, 298.15 K, machine-learned potential, ±0.2 kcal/mol)

isomer	ΔH relative to the lowest isomer listed (kcal/mol)
CC(O)=S	4.0
COC=S	19.9
O=CCS	13.1
OCC=S	22.9
CSC=O	6.3
CC(=O)S	0.0
O/C=C\S	17.4